## Conformers, computed (isolated molecules, atoms numbered as in the SMILES, hydrogens last, ±0.1 kcal/mol)

### C[C@H]1CC[C@H](F)CC1

conformer: shape, relative energy (kcal/mol)
1: C1 on C2 equatorial; F6 on C5 equatorial, 0.00
2: C1 on C2 axial; F6 on C5 axial, 1.65
3: differs in other angles, 5.66

### C[C@H]1CC[C@@H](O)CC1

1: C4-C5-O6-H18 179°; C1 on C2 equatorial; O6 on C5 axial, 0.00
2: C4-C5-O6-H18 62°; C1 on C2 equatorial; O6 on C5 axial, 0.59
3: C4-C5-O6-H18 179°; C1 on C2 axial; O6 on C5 equatorial, 1.20
4: C4-C5-O6-H18 61°; C1 on C2 axial; O6 on C5 equatorial, 1.43
5: C4-C5-O6-H18 176°, 6.21

### C[C@H]1CC[C@H](O)CC1

1: C4-C5-O6-H18 58°; C1 on C2 equatorial; O6 on C5 equatorial, 0.00
2: C4-C5-O6-H18 -62°; C1 on C2 equatorial; O6 on C5 equatorial, 0.20
3: C4-C5-O6-H18 58°; C1 on C2 axial; O6 on C5 axial, 2.09
4: C4-C5-O6-H18 -62°; C1 on C2 axial; O6 on C5 axial, 2.71
5: C4-C5-O6-H18 -179°, 6.27

### CC[C@H]1CC[C@@H](C#N)CC1

1: C1-C2-C3-C4 63°; C2 on C3 equatorial; C7 on C6 axial, 0.00
2: C1-C2-C3-C4 -62°; C2 on C3 equatorial; C7 on C6 axial, 0.78
3: C1-C2-C3-C4 178°, 5.99
4: C1-C2-C3-C4 58°, 6.04
5: C1-C2-C3-C4 165°, 6.22

### CC[C@H]1CC[C@H](C(F)(F)F)CC1

1: C1-C2-C3-C4 174°; C5-C6-C7-F8 58°; C2 on C3 equatorial; C7 on C6 equatorial, 0.00
2: C1-C2-C3-C4 -63°; C5-C6-C7-F8 58°; C2 on C3 equatorial; C7 on C6 equatorial, 0.87
3: C1-C2-C3-C4 173°; C5-C6-C7-F8 176°; C2 on C3 axial; C7 on C6 axial, 3.92
4: C1-C2-C3-C4 178°; C5-C6-C7-F8 62°, 5.77
5: C1-C2-C3-C4 -57°; C5-C6-C7-F8 -178°, 6.86

### CC[C@H]1CC[C@@H](C(N)=O)CC1

1: C1-C2-C3-C4 61°; C5-C6-C7-N8 -119°; C6-C7-N8-H23 179°; C2 on C3 axial; C7 on C6 equatorial, 0.00
2: C1-C2-C3-C4 63°; C5-C6-C7-N8 63°; C6-C7-N8-H23 2°; C2 on C3 axial; C7 on C6 equatorial, 1.47
3: C1-C2-C3-C4 -61°; C5-C6-C7-N8 -119°; C6-C7-N8-H23 4°; C2 on C3 axial; C7 on C6 equatorial, 3.91
4: C1-C2-C3-C4 57°; C5-C6-C7-N8 -160°; C6-C7-N8-H23 -172°, 4.45